## Calculated enthalpies of homolysis (gas phase, 298.15 K, some bonds left out, machine-learned potential, ±0.5 kcal/mol)

### OB(O)C1CSCS1

bond: radicals formed, enthalpy of homolysis (kcal/mol)
B-O: hydroxyl radical ([OH]) + O[B]C1CSCS1, 150.8
C-B: O[B]O + [CH]1CSCS1, 96.6
O-H: [O]B(O)C1CSCS1 + hydrogen atom ([H]), 114.3
C-H: OB(O)[C]1CSCS1 + hydrogen atom ([H]), 84.0
C-H: OB(O)C1[CH]SCS1 + hydrogen atom ([H]), 91.7
C-H: OB(O)C1CS[CH]S1 + hydrogen atom ([H]), 86.9

### C#Cc1ccc(CN)o1

C-C: [C]#C + NCc1cc[c]o1, 146.7
C-C: C#Cc1cc[c]o1 + [CH2]N, 105.0
C-N: C#Cc1ccc([CH2])o1 + amino radical ([NH2]), 69.2
C-H: [C]#Cc1ccc(CN)o1 + hydrogen atom ([H]), 123.9
C-H: C#Cc1[c]cc(CN)o1 + hydrogen atom ([H]), 120.2
C-H: C#Cc1c[c]c(CN)o1 + hydrogen atom ([H]), 120.0
C-H: C#Cc1ccc([CH]N)o1 + hydrogen atom ([H]), 77.5
N-H: C#Cc1ccc(C[NH])o1 + hydrogen atom ([H]), 101.3

### C#Cc1nnc(C=C)s1

C-C: [C]#C + C=Cc1nn[c]s1, 138.2
C-C: C#Cc1nn[c]s1 + vinyl radical ([CH]=C), 119.2
C-H: [C]#Cc1nnc(C=C)s1 + hydrogen atom ([H]), 132.3
C-H: [CH]=Cc1nnc(C#C)s1 + hydrogen atom ([H]), 111.6

### CC(=O)OCOCCF

C-C: methyl radical ([CH3]) + O=[C]OCOCCF, 92.9
C-O: acetyl radical (C[C]=O) + [O]COCCF, 96.1
C-O: CC([O])=O + [CH2]OCCF, 89.0
C-O: [CH2]OC(C)=O + [O]CCF, 88.9
C-O: CC(=O)OC[O] + [CH2]CF, 84.0
C-C: [CH2]OCOC(C)=O + [CH2]F, 88.6
C-F: [CH2]COCOC(C)=O + fluorine atom ([F]), 112.2
C-H: [CH2]C(=O)OCOCCF + hydrogen atom ([H]), 98.6
C-H: CC(=O)O[CH]OCCF + hydrogen atom ([H]), 98.1
C-H: CC(=O)OCO[CH]CF + hydrogen atom ([H]), 95.9
C-H: CC(=O)OCOC[CH]F + hydrogen atom ([H]), 99.6

### C=C(C1CC1)S(C)(=O)=O

C-C: C=[C]S(C)(=O)=O + [CH]1CC1, 112.7
C-S: C=[C]C1CC1 + C[S](=O)=O, 78.5
C-S: C=C(C1CC1)[S](=O)=O + methyl radical ([CH3]), 71.6
C-H: [CH]=C(C1CC1)S(C)(=O)=O + hydrogen atom ([H]), 112.3
C-H: C=C([C]1CC1)S(C)(=O)=O + hydrogen atom ([H]), 96.7
C-H: C=C(C1[CH]C1)S(C)(=O)=O + hydrogen atom ([H]), 109.0
C-H: [CH2]S(=O)(=O)C(=C)C1CC1 + hydrogen atom ([H]), 104.5

### C#CCC=CC=O

C-C: [C]#C + [CH2]C=CC=O, 107.5
C-C: C#C[CH2] + [CH]=CC=O, 91.1
C-C: [CH]=CCC#C + formyl radical ([CH]=O), 98.4
C-H: [C]#CCC=CC=O + hydrogen atom ([H]), 133.8
C-H: C#C[CH]C=CC=O + hydrogen atom ([H]), 77.4
C-H: C#CC[C]=CC=O + hydrogen atom ([H]), 110.2
C-H: C#CCC=[C]C=O + hydrogen atom ([H]), 111.2
C-H: C#CCC=C[C]=O + hydrogen atom ([H]), 90.3

### CC(C)OO

C-O: isopropyl radical (C[CH]C) + [O]O, 71.4
O-O: CC(C)[O] + hydroxyl radical ([OH]), 45.4
C-H: [CH2]C(C)OO + hydrogen atom ([H]), 102.7
O-H: CC(C)O[O] + hydrogen atom ([H]), 84.6

### N#CN1CCC(CO)C1

C-N: [C]#N + OCC1CC[N]C1, 108.3
C-C: N#CN1C[CH]CC1 + [CH2]O, 84.7
C-O: [CH2]C1CCN(C#N)C1 + hydroxyl radical ([OH]), 94.0
C-H: N#CN1[CH]CC(CO)C1 + hydrogen atom ([H]), 93.3
C-H: N#CN1C[CH]C(CO)C1 + hydrogen atom ([H]), 98.3
C-H: N#CN1CC[C](CO)C1 + hydrogen atom ([H]), 97.4
C-H: N#CN1CCC([CH]O)C1 + hydrogen atom ([H]), 94.5
O-H: N#CN1CCC(C[O])C1 + hydrogen atom ([H]), 105.3
C-H: N#CN1[CH]C(CO)CC1 + hydrogen atom ([H]), 93.1